## Calculated enthalpies of isomers (isolated molecules, 298.15 K, from a machine-learned potential, ±0.2 kcal/mol)

### C7H12O

isomer,enthalpy above the lowest of these (kcal/mol)
C/C(O)=C\C1CCC1,0.3
C/C(O)=C/C1CCC1,0.0

### C6H8O2S

isomer,enthalpy above the lowest of these (kcal/mol)
C=CCOC(=O)/C=C/S,1.7
C=CCOC(=O)/C=C\S,0.0

### C15H17N5O3S

isomer,enthalpy above the lowest of these (kcal/mol)
C[C@H](CC(=O)c1ccncn1)[C@H](/N=N/c1ccccc1)S(N)(=O)=O,1.1
C[C@H](CC(=O)c1ccncn1)[C@@H](/N=N/c1ccccc1)S(N)(=O)=O,0.0

### C9H13FO

isomer,enthalpy above the lowest of these (kcal/mol)
C=CC/C=C\CO[C@H](F)C=C,0.9
C=CC/C=C/CO[C@H](F)C=C,0.0

### C11H22N6

isomer,enthalpy above the lowest of these (kcal/mol)
CC(C)n1ncc(N[C@H]2CCCC[C@@H]2NN)n1,0.2
CC(C)n1ncc(N[C@H]2CCCC[C@H]2NN)n1,0.0

### C11H16ClN3O3

isomer,enthalpy above the lowest of these (kcal/mol)
COc1c(Cl)c(/C=N\O)c(NO)c(C)c1N(C)C,3.4
COc1c(Cl)c(/C=N/O)c(NO)c(C)c1N(C)C,0.0